Tautomers, computed (gas phase, 298.15 K, machine-learned potential, ±0.4 kcal/mol):

| tautomer A | tautomer B | ΔH (A to B) (kcal/mol) | ΔG (A to B) (kcal/mol) |
| --- | --- | --- | --- |
| COCCCC=CO | COCCCCC=O | -9.4 | -8.4 |
| COCCCN=C(C)O | COCCCNC(C)=O | -12.5 | -14.5 |
| C=C(O)NCCCOC | COCCCNC(C)=O | -25.9 | -26.7 |